A distorted molecule, calculated forces (meV/Å, ±9) and positions (Å). Atoms in the order of the SMILES, hydrogens last

**NCC(=C=O)CF**

Energy above the relaxed shape: 7286 meV

atom Fx Fy Fz x y z
N1 1177 1844 -600 1.738 0.454 -0.469
C2 -8500 6565 -6355 0.993 -0.706 -0.406
C3 4005 2337 -3089 -0.462 -0.478 0.308
C4 -1946 -1771 10001 -0.523 -1.143 1.348
O5 693 182 -4989 -0.646 -1.492 2.531
C6 -11255 -22181 -6269 -1.193 0.712 -0.099
F7 4510 20929 3414 -1.115 1.799 0.020
H8 -25 -1007 550 2.271 0.858 0.286
H9 -42 -162 -433 1.199 1.239 -0.802
H10 4089 -7389 3058 1.332 -1.485 -0.047
H11 2473 158 2946 0.411 -0.894 -1.582
H12 3102 -224 -292 -2.627 0.474 0.308
H13 1719 720 2058 -1.625 0.413 -1.262

Bond to hydrogen, length, relaxed length, force on H away from its neighbour:
N1–H8 1.009 1.012 -5
N1–H9 1.009 1.012 39
C2–H10 0.922 1.089 8934
C2–H11 1.326 1.092 -3722
C6–H12 1.510 1.087 -2990
C6–H13 1.276 1.090 -2626